Computed bond dissociation enthalpy by substituent (gas phase, 298.15 K, from a machine-learned potential, ±0.5 kcal/mol)

substituent: molecule, product, bond dissociation enthalpy (kcal/mol)
- trifluoromethyl: N#CN1CCOC(C(F)(F)F)C1, N#CN1[CH]C(C(F)(F)F)OCC1 + [H], 96.2
- cyano: N#CC1CN(C#N)CCO1, N#CC1[CH]N(C#N)CCO1 + [H], 95.7
- methylthio: CSC1CN(C#N)CCO1, CSC1[CH]N(C#N)CCO1 + [H], 93.4
- aminomethyl: N#CN1CCOC(CN)C1, N#CN1[CH]C(CN)OCC1 + [H], 95.6
- vinyl: C=CC1CN(C#N)CCO1, C=CC1[CH]N(C#N)CCO1 + [H], 96.5
- fluoro: N#CN1CCOC(F)C1, N#CN1[CH]C(F)OCC1 + [H], 94.0
- acetoxy: CC(=O)OC1CN(C#N)CCO1, CC(=O)OC1[CH]N(C#N)CCO1 + [H], 96.0
- dimethylamino: CN(C)C1CN(C#N)CCO1, CN(C)C1[CH]N(C#N)CCO1 + [H], 94.6

- methylsulfonyl: CC(=O)OCC(N)CS(C)(=O)=O, CC(=O)OCC(N)[CH]S(C)(=O)=O + [H], 100.8
- ethynyl: C#CCC(N)COC(C)=O, C#C[CH]C(N)COC(C)=O + [H], 90.0
- ethyl: CCCC(N)COC(C)=O, CC[CH]C(N)COC(C)=O + [H], 98.9
- mercapto: CC(=O)OCC(N)CS, CC(=O)OCC(N)[CH]S + [H], 95.0
- acetyl: CC(=O)CC(N)COC(C)=O, CC(=O)[CH]C(N)COC(C)=O + [H], 95.3
- isopropyl: CC(=O)OCC(N)CC(C)C, CC(=O)OCC(N)[CH]C(C)C + [H], 99.5
- cyano: CC(=O)OCC(N)CC#N, CC(=O)OCC(N)[CH]C#N + [H], 94.1
- methoxy: COCC(N)COC(C)=O, CO[CH]C(N)COC(C)=O + [H], 96.3

- methyl: Cc1ccncc1C(N)=O, Cc1c[c]ncc1C(N)=O + [H], 107.6
- dimethylamino: CN(C)c1ccncc1C(N)=O, CN(C)c1c[c]ncc1C(N)=O + [H], 107.3
- amino: NC(=O)c1cnccc1N, NC(=O)c1cn[c]cc1N + [H], 107.9
- carbamoyl: NC(=O)c1ccncc1C(N)=O, NC(=O)c1c[c]ncc1C(N)=O + [H], 108.3
- bromo: NC(=O)c1cnccc1Br, NC(=O)c1cn[c]cc1Br + [H], 108.0
- acetyl: CC(=O)c1ccncc1C(N)=O, CC(=O)c1c[c]ncc1C(N)=O + [H], 107.8
- fluoro: NC(=O)c1cnccc1F, NC(=O)c1cn[c]cc1F + [H], 108.2
- hydroxymethyl: NC(=O)c1cnccc1CO, NC(=O)c1cn[c]cc1CO + [H], 107.8